**Calculated isomers of C8H11NO2 (gas phase, 298.15 K, from a machine-learned potential, ±0.009 eV)**

| isomer | relative enthalpy (eV) |
| --- | --- |
| O=[N+]([O-])/C(=C\C1CC1)C1CC1 | 0.173 |
| O=[N+]([O-])/C(=C/C1CC1)C1CC1 | 0.000 |